Computed enthalpies of homolysis (gas phase, 298.15 K, some bonds left out, ±0.5 kcal/mol):

O=C1OCCC1C1CC1

bond  radicals formed          enthalpy of homolysis (kcal/mol)
C-C   O=C1[CH]CCO1 + [CH]1CC1  93.4
C-H   O=C1O[CH]CC1C1CC1 + [H]  97.0
C-H   O=C1OC[CH]C1C1CC1 + [H]  99.2
C-H   O=C1OCC[C]1C1CC1 + [H]   87.9
C-H   O=C1OCCC1[C]1CC1 + [H]   105.5
C-H   O=C1OCCC1C1[CH]C1 + [H]  108.8

CNC(=O)C(N)CC#N

bond  radicals formed            enthalpy of homolysis (kcal/mol)
C-N   [CH3] + N#CCC(N)C([NH])=O  97.9
C-N   C[NH] + N#CCC(N)[C]=O      100.4
C-C   CN[C]=O + N#CC[CH]N        83.0
C-N   CNC(=O)[CH]CC#N + [NH2]    85.1
C-C   CNC(=O)[CH]N + [CH2]C#N    68.5
C-C   [CH2]C(N)C(=O)NC + [C]#N   122.2
C-H   [CH2]NC(=O)C(N)CC#N + [H]  93.4
N-H   C[N]C(=O)C(N)CC#N + [H]    109.4
C-H   CNC(=O)[C](N)CC#N + [H]    86.7
N-H   CNC(=O)C([NH])CC#N + [H]   101.5
C-H   CNC(=O)C(N)[CH]C#N + [H]   93.7

C=NC(=O)CCO

bond  radicals formed         enthalpy of homolysis (kcal/mol)
C-N   C=[N] + O=[C]CCO        74.8
C-C   C=N[C]=O + [CH2]CO      72.7
C-C   [CH2]C(=O)N=C + [CH2]O  83.7
C-O   [CH2]CC(=O)N=C + [OH]   96.0
C-H   [CH]=NC(=O)CCO + [H]    98.2
C-H   C=NC(=O)[CH]CO + [H]    94.4
C-H   C=NC(=O)C[CH]O + [H]    94.7
O-H   C=NC(=O)CC[O] + [H]     107.5

O=C(OCBr)C(O)O

bond  radicals formed          enthalpy of homolysis (kcal/mol)
C-O   O=[C]C(O)O + [O]CBr      96.9
C-Br  [CH2]OC(=O)C(O)O + [Br]  67.8
C-C   O=[C]OCBr + O[CH]O       90.8
C-O   O=C([CH]O)OCBr + [OH]    83.8
C-H   O=C(O[CH]Br)C(O)O + [H]  99.9
C-H   O=C(OCBr)[C](O)O + [H]   82.9
O-H   [O]C(O)C(=O)OCBr + [H]   107.5